Geometry, computed (gas phase, Å, at the energy minimum)

35
C15H15N3O2
C 2.751 -1.097 1.516
H 3.813 -0.909 1.378
H -4.467 1.055 -0.811
N -1.275 1.398 -1.874
H 2.556 -1.501 -0.611
O 0.375 2.773 -1.018
H 2.335 0.259 -2.196
H 3.133 -3.239 1.713
N 0.216 -3.638 2.074
C -0.454 -2.012 -0.093
C 1.269 2.161 -1.944
C -0.890 2.299 -0.990
H 2.356 -0.329 2.185
H -0.766 -1.388 -0.921
C 2.443 -2.487 2.102
C 0.785 -1.916 0.486
C 1.968 -1.029 0.184
O -3.900 2.810 1.001
H -2.852 0.248 -2.524
N -0.994 -3.746 1.505
C -1.710 2.831 0.010
C 1.059 -2.751 1.575
H -3.475 3.456 1.571
C -2.551 0.982 -1.787
H 2.085 2.874 -2.051
C 1.559 0.338 -0.252
C -3.012 2.376 0.076
C -1.308 -2.965 0.475
C -3.453 1.422 -0.846
H 2.487 -2.526 3.187
H 0.989 0.918 0.468
C 1.776 0.836 -1.466
H 0.777 2.041 -2.909
H -1.316 3.569 0.696
H -2.308 -3.113 0.092
SMILES: Oc1ccnc(OC/C=C/[C@H]2CCc3nnccc32)c1

35
C15H15N3O2
C -2.772 0.089 -2.509
C 1.173 0.007 3.123
H -0.161 1.582 -4.054
H 2.359 1.813 2.809
H -3.202 0.017 -4.906
C -1.718 -1.359 1.380
H 0.532 0.539 3.822
H -0.040 0.728 1.462
N -1.148 0.850 -0.904
N 4.035 0.292 0.905
H 3.351 -1.089 -1.959
C -0.412 -1.361 1.658
H -2.044 0.774 1.281
H 1.025 -1.224 -0.996
H -3.719 -0.406 -2.672
C 3.135 -0.714 -0.968
H -3.461 -0.187 1.741
C 2.499 0.730 2.833
C -0.780 1.200 -3.258
H 1.384 -0.979 3.543
H 0.520 1.784 -1.669
H 3.285 0.513 3.552
C -0.415 1.309 -1.936
O -2.353 0.460 -4.845
N 4.184 -0.196 -0.336
C -1.996 0.569 -3.544
O -3.094 -0.194 -0.223
C 1.694 -0.290 0.832
H -2.236 -2.310 1.332
C 1.842 -0.792 -0.435
C -2.572 -0.160 1.116
C 0.498 -0.179 1.742
C 2.834 0.236 1.453
H 0.068 -2.319 1.834
C -2.292 0.265 -1.206
SMILES: Oc1ccnc(OC/C=C\[C@H]2CCc3nnccc32)c1